**Conformers of C=C[C@](O)(O[Si](C)(C)C)C1(Cl)CCCCC1, calculated (isolated molecules, atoms numbered as in the SMILES, hydrogens last, ±0.004 eV)**

conformer	shape	ΔE (eV)
1	C1-C2-C3-O4 -12°; C2-C3-O4-H20 168°; C2-C3-O5-Si6 92°; C3-O5-Si6-C7 -54°; C2-C3-C10-Cl11 -177°; C3 on C10 equatorial; Cl11 on C10 axial	0.000
2	C1-C2-C3-O4 -6°; C2-C3-O4-H20 173°; C2-C3-O5-Si6 55°; C3-O5-Si6-C7 40°; C2-C3-C10-Cl11 -176°; C3 on C10 equatorial; Cl11 on C10 axial	0.045
3	C1-C2-C3-O4 -6°; C2-C3-O4-H20 78°; C2-C3-O5-Si6 95°; C3-O5-Si6-C7 75°; C2-C3-C10-Cl11 -66°; C3 on C10 equatorial; Cl11 on C10 axial	0.079
4	C1-C2-C3-O4 -9°; C2-C3-O4-H20 -173°; C2-C3-O5-Si6 71°; C3-O5-Si6-C7 70°; C2-C3-C10-Cl11 59°; C3 on C10 equatorial; Cl11 on C10 axial	0.155